# Calculated enthalpies of homolysis (isolated molecules, 298.15 K, some bonds left out, machine-learned potential, ±0.02 eV)

## Cc1ccc(C=C=Cc2ccccc2)cc1

bond	radicals formed	enthalpy of homolysis (eV)
C-H	Cc1ccc(C=C=Cc2cc[c]cc2)cc1 + hydrogen atom, [H]	4.897
C-H	Cc1ccc(C=C=Cc2[c]cccc2)cc1 + hydrogen atom, [H]	4.896
C-H	Cc1c[c]c(C=C=Cc2ccccc2)cc1 + hydrogen atom, [H]	4.891
C-H	Cc1ccc(C=C=Cc2c[c]ccc2)cc1 + hydrogen atom, [H]	4.877
C-H	Cc1[c]cc(C=C=Cc2ccccc2)cc1 + hydrogen atom, [H]	4.871
C-C	methyl radical, [CH3] + C(=Cc1cc[c]cc1)=Cc1ccccc1	4.488
C-C	Cc1cc[c]cc1 + [CH]=C=Cc1ccccc1	3.912
C-C	[CH]=C=Cc1ccc(C)cc1 + phenyl radical, [c]1ccccc1	3.886
C-H	[CH2]c1ccc(C=C=Cc2ccccc2)cc1 + hydrogen atom, [H]	3.823
C-H	Cc1ccc(C=C=[C]c2ccccc2)cc1 + hydrogen atom, [H]	3.502
C-H	Cc1ccc([C]=C=Cc2ccccc2)cc1 + hydrogen atom, [H]	3.501

## CCNS(=O)(=O)CC(C)=O

bond	radicals formed	enthalpy of homolysis (eV)
N-H	CC[N]S(=O)(=O)CC(C)=O + hydrogen atom, [H]	4.462
C-H	[CH2]CNS(=O)(=O)CC(C)=O + hydrogen atom, [H]	4.439
C-H	CCNS(=O)(=O)[CH]C(C)=O + hydrogen atom, [H]	4.310
C-H	[CH2]C(=O)CS(=O)(=O)NCC + hydrogen atom, [H]	4.179
C-H	C[CH]NS(=O)(=O)CC(C)=O + hydrogen atom, [H]	4.097
C-N	ethyl radical, [CH2]C + CC(=O)CS([NH])(=O)=O	3.984
C-C	CCNS(=O)(=O)C[C]=O + methyl radical, [CH3]	3.804
C-C	methyl radical, [CH3] + [CH2]NS(=O)(=O)CC(C)=O	3.738
C-C	[CH2]S(=O)(=O)NCC + acetyl radical, C[C]=O	3.718
N-S	CC[NH] + CC(=O)C[S](=O)=O	3.366
C-S	CCN[S](=O)=O + [CH2]C(C)=O	2.952

## CCc1ccc2ccc(C(=O)OC)nc2c1

bond	radicals formed	enthalpy of homolysis (eV)
C-H	CCc1[c]c2nc(C(=O)OC)ccc2cc1 + hydrogen atom, [H]	4.988
C-H	CCc1ccc2c[c]c(C(=O)OC)nc2c1 + hydrogen atom, [H]	4.987
C-H	CCc1c[c]c2ccc(C(=O)OC)nc2c1 + hydrogen atom, [H]	4.893
C-H	CCc1[c]cc2ccc(C(=O)OC)nc2c1 + hydrogen atom, [H]	4.888
C-H	CCc1ccc2[c]cc(C(=O)OC)nc2c1 + hydrogen atom, [H]	4.883
C-C	ethyl radical, [CH2]C + COC(=O)c1ccc2cc[c]cc2n1	4.461
C-H	[CH2]Cc1ccc2ccc(C(=O)OC)nc2c1 + hydrogen atom, [H]	4.406
C-O	CCc1ccc2ccc([C]=O)nc2c1 + methoxy radical, C[O]	4.346
C-C	CCc1ccc2cc[c]nc2c1 + CO[C]=O	4.300
C-H	[CH2]OC(=O)c1ccc2ccc(CC)cc2n1 + hydrogen atom, [H]	4.294
C-O	CCc1ccc2ccc(C([O])=O)nc2c1 + methyl radical, [CH3]	3.784
C-H	C[CH]c1ccc2ccc(C(=O)OC)nc2c1 + hydrogen atom, [H]	3.748
C-C	methyl radical, [CH3] + [CH2]c1ccc2ccc(C(=O)OC)nc2c1	3.343

## CC(C)C1NC1O

bond	radicals formed	enthalpy of homolysis (eV)
C-O	CC(C)C1[CH]N1 + hydroxyl radical, [OH]	4.498
C-H	CC(C)C1N[C]1O + hydrogen atom, [H]	4.478
C-H	CC(C)[C]1NC1O + hydrogen atom, [H]	4.450
C-H	[CH2]C(C)C1NC1O + hydrogen atom, [H]	4.417
N-H	CC(C)C1[N]C1O + hydrogen atom, [H]	4.227
C-H	C[C](C)C1NC1O + hydrogen atom, [H]	4.149
C-C	isopropyl radical, C[CH]C + OC1[CH]N1	4.079
C-C	methyl radical, [CH3] + C[CH]C1NC1O	3.738

## COCPC(C)C

bond	radicals formed	enthalpy of homolysis (eV)
C-H	[CH2]C(C)PCOC + hydrogen atom, [H]	4.340
C-H	[CH2]OCPC(C)C + hydrogen atom, [H]	4.172
C-H	COCP[C](C)C + hydrogen atom, [H]	4.089
C-H	CO[CH]PC(C)C + hydrogen atom, [H]	3.945
C-C	C[CH]PCOC + methyl radical, [CH3]	3.705
P-H	COC[P]C(C)C + hydrogen atom, [H]	3.570
C-O	methoxy radical, C[O] + [CH2]PC(C)C	3.433
C-O	methyl radical, [CH3] + CC(C)PC[O]	3.301
C-P	COC[PH] + isopropyl radical, C[CH]C	3.064
C-P	[CH2]OC + CC(C)[PH]	2.925

## O=C1CC(c2ccccc2)CCN1Br

bond	radicals formed	enthalpy of homolysis (eV)
C-H	O=C1CC(c2cc[c]cc2)CCN1Br + hydrogen atom, [H]	4.904
C-H	O=C1CC(c2c[c]ccc2)CCN1Br + hydrogen atom, [H]	4.884
C-H	O=C1CC(c2[c]cccc2)CCN1Br + hydrogen atom, [H]	4.866
C-C	O=C1C[CH]CCN1Br + phenyl radical, [c]1ccccc1	4.429
C-H	O=C1CC(c2ccccc2)[CH]CN1Br + hydrogen atom, [H]	4.353
C-H	O=C1[CH]C(c2ccccc2)CCN1Br + hydrogen atom, [H]	4.090
C-H	O=C1CC(c2ccccc2)C[CH]N1Br + hydrogen atom, [H]	4.034
C-H	O=C1C[C](c2ccccc2)CCN1Br + hydrogen atom, [H]	3.841
Br-N	O=C1CC(c2ccccc2)CC[N]1 + bromine atom, [Br]	2.342